Conformers (calculated, isolated molecules, atoms numbered as in the SMILES, hydrogens last, ±0.1 kcal/mol):

**CO[C@]12CCC[C@@]1(Cl)C[C@@H](Cl)O2**

conformer	shape	energy above the lowest (kcal/mol)
1	C1-O2-C3-C4 -57°	0.00
2	C1-O2-C3-C4 -60°	0.35
3	C1-O2-C3-C4 -71°	3.69
4	C1-O2-C3-C4 25°	3.94
5	C1-O2-C3-C4 -153°	5.22

**C=C[C@H](OC/C=C/C(F)F)P(C)C**

conformer	shape	energy above the lowest (kcal/mol)
1	C1-C2-C3-O4 12°; C2-C3-O4-C5 81°; C3-O4-C5-C6 -171°; O4-C5-C6-C7 3°; C6-C7-C8-F9 7°	0.00
2	C1-C2-C3-O4 -129°; C2-C3-O4-C5 68°; C3-O4-C5-C6 70°; O4-C5-C6-C7 -125°; C6-C7-C8-F9 122°	0.63
3	C1-C2-C3-O4 13°; C2-C3-O4-C5 81°; C3-O4-C5-C6 -173°; O4-C5-C6-C7 127°; C6-C7-C8-F9 -125°	1.07
4	C1-C2-C3-O4 -131°; C2-C3-O4-C5 71°; C3-O4-C5-C6 -180°; O4-C5-C6-C7 2°; C6-C7-C8-F9 -124°	1.14
5	C1-C2-C3-O4 -125°; C2-C3-O4-C5 75°; C3-O4-C5-C6 -171°; O4-C5-C6-C7 -123°; C6-C7-C8-F9 122°	1.52

**C=C[C@H](OC/C=C\C(F)F)P(C)C**

conformer	shape	energy above the lowest (kcal/mol)
1	C1-C2-C3-O4 -131°; C2-C3-O4-C5 71°; C3-O4-C5-C6 74°; O4-C5-C6-C7 -114°; C6-C7-C8-F9 121°	0.00
2	C1-C2-C3-O4 -128°; C2-C3-O4-C5 75°; C3-O4-C5-C6 176°; O4-C5-C6-C7 15°; C6-C7-C8-F9 146°	0.90
3	C1-C2-C3-O4 -129°; C2-C3-O4-C5 69°; C3-O4-C5-C6 174°; O4-C5-C6-C7 3°; C6-C7-C8-F9 139°	0.93
4	C1-C2-C3-O4 14°; C2-C3-O4-C5 162°; C3-O4-C5-C6 -77°; O4-C5-C6-C7 -12°; C6-C7-C8-F9 110°	1.38
5	C1-C2-C3-O4 -130°; C2-C3-O4-C5 71°; C3-O4-C5-C6 -174°; O4-C5-C6-C7 -129°; C6-C7-C8-F9 132°	1.50

**CCCC(OC)(OC)c1ccc(Cl)cc1**

conformer	shape	energy above the lowest (kcal/mol)
1	C1-C2-C3-C4 176°; C2-C3-C4-O5 176°; C3-C4-O5-C6 55°; C3-C4-O7-C8 -172°; C3-C4-C9-C10 -89°	0.00
2	C1-C2-C3-C4 90°; C2-C3-C4-O5 55°; C3-C4-O5-C6 56°; C3-C4-O7-C8 -178°; C3-C4-C9-C10 109°	0.04
3	C1-C2-C3-C4 -72°; C2-C3-C4-O5 69°; C3-C4-O5-C6 171°; C3-C4-O7-C8 -56°; C3-C4-C9-C10 -87°	1.30
4	C1-C2-C3-C4 94°; C2-C3-C4-O5 68°; C3-C4-O5-C6 171°; C3-C4-O7-C8 -55°; C3-C4-C9-C10 91°	1.65
5	C1-C2-C3-C4 -177°; C2-C3-C4-O5 -31°; C3-C4-O5-C6 178°; C3-C4-O7-C8 -56°; C3-C4-C9-C10 -102°	2.26

**CN[C@H]1CNCC[C@H](NN)C[C@@H]1C(=O)Nc1ccccc1C(=O)O**

conformer	shape	energy above the lowest (kcal/mol)
1	C1-N2-C3-C4 72°; C7-C8-N9-N10 179°; C8-N9-N10-H39 -86°; C11-C12-C13-O14 80°; C12-C13-N15-C16 176°; hydrogen bond N15-H···O23 1.84 Å	0.00
2	C1-N2-C3-C4 91°; C7-C8-N9-N10 166°; C8-N9-N10-H39 -87°; C11-C12-C13-O14 125°; C12-C13-N15-C16 -176°; hydrogen bond N15-H···O23 1.82 Å	0.74
3	C1-N2-C3-C4 58°; C7-C8-N9-N10 -61°; C8-N9-N10-H39 -151°; C11-C12-C13-O14 -75°; C12-C13-N15-C16 -176°; hydrogen bond N2-H···O14 2.15 Å; hydrogen bond N15-H···O23 1.83 Å	2.34
4	C1-N2-C3-C4 -52°; C7-C8-N9-N10 -69°; C8-N9-N10-H39 -90°; C11-C12-C13-O14 62°; C12-C13-N15-C16 172°; hydrogen bond N15-H···N2 2.18 Å; hydrogen bond N15-H···O23 1.90 Å	3.22
5	C1-N2-C3-C4 53°; C7-C8-N9-N10 61°; C8-N9-N10-H39 -176°; C11-C12-C13-O14 38°; C12-C13-N15-C16 178°; hydrogen bond N15-H···N2 2.09 Å; hydrogen bond N15-H···O23 1.96 Å	5.39

**CN[C@H]1CNCC[C@@H](NN)C[C@H]1C(=O)Nc1ccccc1C(=O)O**

conformer	shape	energy above the lowest (kcal/mol)
1	C1-N2-C3-C4 83°; C7-C8-N9-N10 -168°; C8-N9-N10-H39 -155°; C11-C12-C13-O14 -109°; C12-C13-N15-C16 -175°; hydrogen bond N15-H···N2 2.05 Å; hydrogen bond N15-H···O23 1.96 Å	0.00
2	C1-N2-C3-C4 84°; C7-C8-N9-N10 -50°; C8-N9-N10-H39 -52°; C11-C12-C13-O14 -108°; C12-C13-N15-C16 -176°; hydrogen bond N15-H···N2 2.06 Å; hydrogen bond N15-H···O23 1.96 Å	1.37
3	C1-N2-C3-C4 167°; C7-C8-N9-N10 61°; C8-N9-N10-H39 86°; C11-C12-C13-O14 -133°; C12-C13-N15-C16 -180°; hydrogen bond N15-H···O23 1.89 Å	1.53
4	C1-N2-C3-C4 73°; C7-C8-N9-N10 -64°; C8-N9-N10-H39 -85°; C11-C12-C13-O14 77°; C12-C13-N15-C16 176°; hydrogen bond N2-H···O14 2.20 Å; hydrogen bond N15-H···O23 1.83 Å	2.55
5	C1-N2-C3-C4 57°; C7-C8-N9-N10 -69°; C8-N9-N10-H39 -86°; C11-C12-C13-O14 -85°; C12-C13-N15-C16 -176°; hydrogen bond N15-H···N2 2.12 Å; hydrogen bond N15-H···O23 2.03 Å	2.63